Proton affinities (calculated, isolated molecules, 298.15 K, ±0.5 kcal/mol)

CSCC(=O)NCN

ion formed: atom; proton affinity (kcal/mol)
CSCC(=O)NC[NH3+]: N; 220.8
CSCC(=[OH+])NCN: O; 220.7

CON1CCOC(C(F)(F)F)C1

CO[NH+]1CCOC(C(F)(F)F)C1: N; 209.3
C[OH+]N1CCOC(C(F)(F)F)C1: O; 188.2
CON1CC[OH+]C(C(F)(F)F)C1: O; 186.2

C=Cc1cccnc1N

C=Cc1ccc[nH+]c1N: N; 227.8
C=Cc1cccnc1[NH3+]: N; 210.4

OCC=CC1CO1

OCC=CC1C[OH+]1: O; 206.6
[OH2+]CC=CC1CO1: O; 188.3

NC(=O)n1ncnn1

NC(=O)n1nc[nH+]n1: N; 200.5
NC(=[OH+])n1ncnn1: O; 193.5
NC(=O)n1ncn[nH+]1: N; 192.6
NC(=O)n1nnc[nH+]1: N; 192.2

C#CCOC(=O)CC=C

C#CCOC(=[OH+])CC=C: O; 200.8
C#CC[OH+]C(=O)CC=C: O; 177.1